Effects of one substituent, computed (isolated molecules)

Length of the C-C bond:

substituent: molecule; length of the C-C bond (Å)
- nitro: O=[N+]([O-])C(=S)Cc1ccncc1; 1.499
- H: S=CCc1ccncc1; 1.501
- dihydroxyboryl: OB(O)C(=S)Cc1ccncc1; 1.508
- methoxy: COC(=S)Cc1ccncc1; 1.508
- cyano: N#CC(=S)Cc1ccncc1; 1.510
- 4-pyridyl: S=C(Cc1ccncc1)c1ccncc1; 1.511
- 4-cyanophenyl: N#Cc1ccc(C(=S)Cc2ccncc2)cc1; 1.511
- methylsulfonyl: CS(=O)(=O)C(=S)Cc1ccncc1; 1.513

Length of the N-S bond:

substituent: molecule; length of the N-S bond (Å)
- acetamido: CC(=O)NCS(=O)(=O)NCC(N)=O; 1.615
- nitro: NC(=O)CNS(=O)(=O)C[N+](=O)[O-]; 1.619
- carbamoyl: NC(=O)CNS(=O)(=O)CC(N)=O; 1.621
- methylsulfonyl: CS(=O)(=O)CS(=O)(=O)NCC(N)=O; 1.622
- phenyl: NC(=O)CNS(=O)(=O)Cc1ccccc1; 1.624
- chloro: NC(=O)CNS(=O)(=O)CCl; 1.626
- vinyl: C=CCS(=O)(=O)NCC(N)=O; 1.626
- trifluoromethyl: NC(=O)CNS(=O)(=O)CC(F)(F)F; 1.627
- H: CS(=O)(=O)NCC(N)=O; 1.627
- fluoro: NC(=O)CNS(=O)(=O)CF; 1.628
- tert-butyl: CC(C)(C)CS(=O)(=O)NCC(N)=O; 1.629
- isopropyl: CC(C)CS(=O)(=O)NCC(N)=O; 1.630
- cyclopropyl: NC(=O)CNS(=O)(=O)CC1CC1; 1.631
- methylthio: CSCS(=O)(=O)NCC(N)=O; 1.631
- acetoxy: CC(=O)OCS(=O)(=O)NCC(N)=O; 1.631
- methyl: CCS(=O)(=O)NCC(N)=O; 1.632
- dimethylamino: CN(C)CS(=O)(=O)NCC(N)=O; 1.632
- hydroxymethyl: NC(=O)CNS(=O)(=O)CCO; 1.638
- hydroxy: NC(=O)CNS(=O)(=O)CO; 1.639
- aminomethyl: NCCS(=O)(=O)NCC(N)=O; 1.640

Length of the N:O bond:

substituent: molecule; length of the N:O bond (Å)
- carboxy: CC(C)(C)c1cc(C(=O)O)no1; 1.377
- formyl: CC(C)(C)c1cc(C=O)no1; 1.380
- carbamoyl: CC(C)(C)c1cc(C(N)=O)no1; 1.383
- acetyl: CC(=O)c1cc(C(C)(C)C)on1; 1.383
- methoxycarbonyl: COC(=O)c1cc(C(C)(C)C)on1; 1.383
- ethynyl: C#Cc1cc(C(C)(C)C)on1; 1.387
- phenyl: CC(C)(C)c1cc(-c2ccccc2)no1; 1.390
- hydroxymethyl: CC(C)(C)c1cc(CO)no1; 1.391
- vinyl: C=Cc1cc(C(C)(C)C)on1; 1.391
- chloro: CC(C)(C)c1cc(Cl)no1; 1.394
- fluoro: CC(C)(C)c1cc(F)no1; 1.395
- cyclopropyl: CC(C)(C)c1cc(C2CC2)no1; 1.397
- benzyl: CC(C)(C)c1cc(Cc2ccccc2)no1; 1.398
- tert-butyl: CC(C)(C)c1cc(C(C)(C)C)on1; 1.398
- ethyl: CCc1cc(C(C)(C)C)on1; 1.399
- isopropyl: CC(C)c1cc(C(C)(C)C)on1; 1.399
- hydroxy: CC(C)(C)c1cc(O)no1; 1.400
- mercapto: CC(C)(C)c1cc(S)no1; 1.402
- methoxy: COc1cc(C(C)(C)C)on1; 1.402
- dimethylamino: CN(C)c1cc(C(C)(C)C)on1; 1.405